**Conformers of N=C(CCCl)OCc1ccc(F)cc1, calculated (gas phase, atoms numbered as in the SMILES, hydrogens last, from a machine-learned potential, ±0.4 kJ/mol)**

conformer: shape | ΔE (kJ/mol)
1: N1-C2-C3-C4 129°; C2-C3-C4-Cl5 -62°; N1-C2-O6-C7 -3°; C2-O6-C7-C8 -174°; O6-C7-C8-C9 -97° | 0.00
2: N1-C2-C3-C4 115°; C2-C3-C4-Cl5 180°; N1-C2-O6-C7 -4°; C2-O6-C7-C8 -83°; O6-C7-C8-C9 -77° | 0.80
3: N1-C2-C3-C4 -123°; C2-C3-C4-Cl5 179°; N1-C2-O6-C7 -4°; C2-O6-C7-C8 -84°; O6-C7-C8-C9 -76° | 1.84
4: N1-C2-C3-C4 -120°; C2-C3-C4-Cl5 178°; N1-C2-O6-C7 -2°; C2-O6-C7-C8 -84°; O6-C7-C8-C9 -76° | 1.85
5: N1-C2-C3-C4 -121°; C2-C3-C4-Cl5 -180°; N1-C2-O6-C7 0°; C2-O6-C7-C8 -179°; O6-C7-C8-C9 -93° | 2.89